Conformers, calculated (isolated molecules, atoms numbered as in the SMILES, hydrogens last, machine-learned potential, ±0.004 eV)

NC[C@H](CBr)OC(F)(F)F

conformer: shape | ΔE (eV)
- 1: H11-N1-C2-C3 -169°; N1-C2-C3-C4 57°; C2-C3-C4-Br5 70°; C2-C3-O6-C7 -133°; C3-O6-C7-F8 63° | 0.000
- 2: H11-N1-C2-C3 -89°; N1-C2-C3-C4 -59°; C2-C3-C4-Br5 -60°; C2-C3-O6-C7 -133°; C3-O6-C7-F8 63° | 0.059
- 3: H11-N1-C2-C3 177°; N1-C2-C3-C4 -169°; C2-C3-C4-Br5 -58°; C2-C3-O6-C7 -140°; C3-O6-C7-F8 -56° | 0.068
- 4: H11-N1-C2-C3 146°; N1-C2-C3-C4 45°; C2-C3-C4-Br5 61°; C2-C3-O6-C7 -130°; C3-O6-C7-F8 -58° | 0.070

O=C(N[C@]1(Cl)CC[C@H](C(=O)F)C1)c1c(F)ncc(B(O)O)c1F

- 1: O1-C2-N3-C4 -7°; C2-N3-C4-Cl5 -72°; C7-C8-C9-O10 -107°; O1-C2-C13-C14 -139°; C17-C18-B19-O20 180° | 0.000
- 2: O1-C2-N3-C4 5°; C2-N3-C4-Cl5 176°; C7-C8-C9-O10 -4°; O1-C2-C13-C14 -137°; C17-C18-B19-O20 179° | 0.062
- 3: O1-C2-N3-C4 4°; C2-N3-C4-Cl5 179°; C7-C8-C9-O10 1°; O1-C2-C13-C14 -136°; C17-C18-B19-O20 -10° | 0.230

CC(=O)Oc1c[nH]cc1C(F)(F)F

- 1: C1-C2-O4-C5 179°; C2-O4-C5-C6 -1°; C8-C9-C10-F11 1° | 0.000
- 2: C1-C2-O4-C5 176°; C2-O4-C5-C6 114°; C8-C9-C10-F11 -88° | 0.096
- 3: C1-C2-O4-C5 -3°; C2-O4-C5-C6 94°; C8-C9-C10-F11 113° | 0.238

O=Cc1ccc2ccc(C(=O)O)cc2n1

- 1: O1-C2-C3-C4 -1°; C8-C9-C10-O11 1°; C9-C10-O12-H21 -180° | 0.000
- 2: O1-C2-C3-C4 0°; C8-C9-C10-O11 -180°; C9-C10-O12-H21 -180° | 0.021
- 3: O1-C2-C3-C4 -179°; C8-C9-C10-O11 -1°; C9-C10-O12-H21 180° | 0.221
- 4: O1-C2-C3-C4 -179°; C8-C9-C10-O11 180°; C9-C10-O12-H21 180° | 0.251
- 5: O1-C2-C3-C4 0°; C8-C9-C10-O11 -18°; C9-C10-O12-H21 -7° | 0.254

C=C(C)/C(COC(C)=O)=N/C

- 1: C1-C2-C4-C5 -5°; C2-C4-C5-O6 -57°; C4-C5-O6-C7 -75°; C5-O6-C7-C8 177° | 0.000
- 2: C1-C2-C4-C5 -13°; C2-C4-C5-O6 111°; C4-C5-O6-C7 -111°; C5-O6-C7-C8 179° | 0.033
- 3: C1-C2-C4-C5 5°; C2-C4-C5-O6 -87°; C4-C5-O6-C7 -178°; C5-O6-C7-C8 -179° | 0.034
- 4: C1-C2-C4-C5 11°; C2-C4-C5-O6 -108°; C4-C5-O6-C7 -171°; C5-O6-C7-C8 -179° | 0.036
- 5: C1-C2-C4-C5 -14°; C2-C4-C5-O6 118°; C4-C5-O6-C7 -100°; C5-O6-C7-C8 178° | 0.036

C=C(C)/C(COC(C)=O)=N\C

- 1: C1-C2-C4-C5 -97°; C2-C4-C5-O6 54°; C4-C5-O6-C7 -96°; C5-O6-C7-C8 176° | 0.000
- 2: C1-C2-C4-C5 84°; C2-C4-C5-O6 170°; C4-C5-O6-C7 -72°; C5-O6-C7-C8 171° | 0.009
- 3: C1-C2-C4-C5 116°; C2-C4-C5-O6 -30°; C4-C5-O6-C7 -69°; C5-O6-C7-C8 177° | 0.025